Reaction energies (calculated, isolated molecules, 298.15 K, ±3 kJ/mol)

reaction	reaction enthalpy (kJ/mol)	Gibbs energy of reaction (kJ/mol)	log10 K
CN(C)CC#CCN + ClCl ⇌ CN(C)CC#CC(N)Cl + Cl	-132.4	-129.0	22.6
CN(C)CC#CCN + ClCl ⇌ CN(C)C(Cl)C#CCN + Cl	-136.6	-134.9	23.6